Calculated electron affinities of radicals (gas phase, 298.15 K, machine-learned potential, ±0.02 eV):

radical: anion, electron affinity (eV)
[NH]CC1OC1Cc1ccccc1: [NH-]CC1OC1Cc1ccccc1, 1.293